**Deprotonation enthalpies (calculated, isolated molecules, 298.15 K, ±2 kJ/mol)**

C#Cn1c(C(=O)OC(Cl)(CC)CCN)cnc1F:

ion formed,atom,deprotonation enthalpy (kJ/mol)
[C-]#Cn1c(C(=O)OC(Cl)(CC)CCN)cnc1F,C,1479
C#Cn1c(C(=O)OC(Cl)(CC)CC[NH-])cnc1F,N,1588

CN(C)CC(=O)CCN:

ion formed,atom,deprotonation enthalpy (kJ/mol)
CN(C)CC(=O)[CH-]CN,C,1507
CN(C)[CH-]C(=O)CCN,C,1508
CN(C)CC(=O)CC[NH-],N,1614